**Geometry and vibrations of C=C[C@@H](S/C=C/CCO)C(=O)O, C8H12O3S (calculated, isolated molecules, Å, at the energy minimum)**

24
C8H12O3S
H -1.0526 1.6357 -2.1402
S -2.0226 0.9303 -0.0914
H 2.3625 0.8396 2.7505
O 2.4695 -0.1509 1.0050
C -2.2479 -0.0962 -3.6945
C 2.1409 -0.1638 2.3898
C -0.2398 0.3562 1.8696
H 2.0599 -0.9000 0.5554
O 1.0450 1.3516 -0.8269
C -1.0572 0.6599 -1.6568
H -2.2616 0.9134 -4.0839
H -1.2585 -1.1969 0.8753
H 1.7928 1.0061 -0.2970
C 0.6799 -0.5080 2.6710
H -2.7086 -0.8671 -4.2939
O 0.7511 -0.8429 -1.1834
H 2.7899 -0.8629 2.9208
C -1.1240 -0.1285 0.9953
H 0.5129 -0.3764 3.7431
H -0.1124 1.4312 1.9430
H -1.6700 -1.3902 -2.1397
C 0.3439 0.2966 -1.2305
H 0.4930 -1.5591 2.4403
C -1.6860 -0.3776 -2.5209

Harmonic vibrations (cm^-1): 45, 76, 109, 117, 132, 157, 177, 196, 232, 249, 256, 331, 337, 398, 409, 465, 480, 526, 598, 634, 713, 767, 783, 823, 840, 885, 913, 920, 939, 980, 1001, 1010, 1020, 1102, 1116, 1158, 1170, 1180, 1233, 1261, 1278, 1314, 1323, 1336, 1358, 1381, 1423, 1453, 1469, 1482, 1524, 1664, 1691, 1773, 3029, 3043, 3075, 3099, 3103, 3147, 3155, 3159, 3186, 3242, 3512, 3753
Zero-point energy: 121.1 kcal/mol
Entropy at 298.15 K (vibrations below 60 cm^-1 counted as 60): 472.2 J/(mol K)
Rotational constants (GHz): 1.475, 0.540, 0.455